# Bond dissociation enthalpies, computed (gas phase, 298.15 K, some bonds left out, ±0.6 kcal/mol)

## CN(C)c1ccc2c(C(C)(C)C)c[nH]c2c1

{"bond": "C-H", "radicals_formed": "CN(C)c1ccc2c(C(C)(C)C)[c][nH]c2c1 + [H]", "bond_dissociation_enthalpy_kcal_per_mol": 118.4}
{"bond": "C-H", "radicals_formed": "CN(C)c1[c]c2[nH]cc(C(C)(C)C)c2cc1 + [H]", "bond_dissociation_enthalpy_kcal_per_mol": 112.4}
{"bond": "C-H", "radicals_formed": "CN(C)c1c[c]c2c(C(C)(C)C)c[nH]c2c1 + [H]", "bond_dissociation_enthalpy_kcal_per_mol": 111.5}
{"bond": "C-H", "radicals_formed": "CN(C)c1[c]cc2c(C(C)(C)C)c[nH]c2c1 + [H]", "bond_dissociation_enthalpy_kcal_per_mol": 111.1}
{"bond": "C-C", "radicals_formed": "CN(C)c1ccc2[c]c[nH]c2c1 + C[C](C)C", "bond_dissociation_enthalpy_kcal_per_mol": 106.2}
{"bond": "C-H", "radicals_formed": "[CH2]C(C)(C)c1c[nH]c2cc(N(C)C)ccc12 + [H]", "bond_dissociation_enthalpy_kcal_per_mol": 101.9}
{"bond": "C-N", "radicals_formed": "C[N]C + CC(C)(C)c1c[nH]c2c[c]ccc12", "bond_dissociation_enthalpy_kcal_per_mol": 93.5}
{"bond": "C-H", "radicals_formed": "[CH2]N(C)c1ccc2c(C(C)(C)C)c[nH]c2c1 + [H]", "bond_dissociation_enthalpy_kcal_per_mol": 89.6}
{"bond": "N-H", "radicals_formed": "CN(C)c1ccc2c(c1)[N]C=C2C(C)(C)C + [H]", "bond_dissociation_enthalpy_kcal_per_mol": 85.9}
{"bond": "C-C", "radicals_formed": "C[C](C)c1c[nH]c2cc(N(C)C)ccc12 + [CH3]", "bond_dissociation_enthalpy_kcal_per_mol": 76.7}
{"bond": "C-N", "radicals_formed": "[CH3] + C[N]c1ccc2c(C(C)(C)C)c[nH]c2c1", "bond_dissociation_enthalpy_kcal_per_mol": 66.5}

## CS(=O)C(=O)C1CO1

{"bond": "C-H", "radicals_formed": "CS(=O)C(=O)C1[CH]O1 + [H]", "bond_dissociation_enthalpy_kcal_per_mol": 104.1}
{"bond": "C-H", "radicals_formed": "[CH2]S(=O)C(=O)C1CO1 + [H]", "bond_dissociation_enthalpy_kcal_per_mol": 100.5}
{"bond": "C-H", "radicals_formed": "CS(=O)C(=O)[C]1CO1 + [H]", "bond_dissociation_enthalpy_kcal_per_mol": 94.4}
{"bond": "C-S", "radicals_formed": "[CH3] + O=[S]C(=O)C1CO1", "bond_dissociation_enthalpy_kcal_per_mol": 52.7}
{"bond": "C-S", "radicals_formed": "C[S]=O + O=[C]C1CO1", "bond_dissociation_enthalpy_kcal_per_mol": 43.8}

## CC(=O)OC(=O)C=CC(O)CC(=O)O

{"bond": "C-H", "radicals_formed": "CC(=O)OC(=O)[C]=CC(O)CC(=O)O + [H]", "bond_dissociation_enthalpy_kcal_per_mol": 112.0}
{"bond": "O-H", "radicals_formed": "CC(=O)OC(=O)C=CC(O)CC([O])=O + [H]", "bond_dissociation_enthalpy_kcal_per_mol": 111.6}
{"bond": "C-H", "radicals_formed": "CC(=O)OC(=O)C=[C]C(O)CC(=O)O + [H]", "bond_dissociation_enthalpy_kcal_per_mol": 110.4}
{"bond": "C-O", "radicals_formed": "CC(=O)OC(=O)C=CC(O)C[C]=O + [OH]", "bond_dissociation_enthalpy_kcal_per_mol": 109.6}
{"bond": "O-H", "radicals_formed": "CC(=O)OC(=O)C=CC([O])CC(=O)O + [H]", "bond_dissociation_enthalpy_kcal_per_mol": 108.7}
{"bond": "C-C", "radicals_formed": "CC(=O)O[C]=O + [CH]=CC(O)CC(=O)O", "bond_dissociation_enthalpy_kcal_per_mol": 101.6}
{"bond": "C-C", "radicals_formed": "[CH]=CC(=O)OC(C)=O + O=C(O)C[CH]O", "bond_dissociation_enthalpy_kcal_per_mol": 98.3}
{"bond": "C-H", "radicals_formed": "[CH2]C(=O)OC(=O)C=CC(O)CC(=O)O + [H]", "bond_dissociation_enthalpy_kcal_per_mol": 97.6}
{"bond": "C-H", "radicals_formed": "CC(=O)OC(=O)C=CC(O)[CH]C(=O)O + [H]", "bond_dissociation_enthalpy_kcal_per_mol": 97.4}
{"bond": "C-C", "radicals_formed": "[CH2]C(O)C=CC(=O)OC(C)=O + O=[C]O", "bond_dissociation_enthalpy_kcal_per_mol": 94.6}
{"bond": "C-C", "radicals_formed": "[CH3] + O=[C]OC(=O)C=CC(O)CC(=O)O", "bond_dissociation_enthalpy_kcal_per_mol": 90.7}
{"bond": "C-O", "radicals_formed": "C[C]=O + [O]C(=O)C=CC(O)CC(=O)O", "bond_dissociation_enthalpy_kcal_per_mol": 89.9}
{"bond": "C-O", "radicals_formed": "CC([O])=O + O=[C]C=CC(O)CC(=O)O", "bond_dissociation_enthalpy_kcal_per_mol": 89.3}
{"bond": "C-O", "radicals_formed": "CC(=O)OC(=O)C=C[CH]CC(=O)O + [OH]", "bond_dissociation_enthalpy_kcal_per_mol": 80.5}
{"bond": "C-H", "radicals_formed": "CC(=O)OC(=O)C=C[C](O)CC(=O)O + [H]", "bond_dissociation_enthalpy_kcal_per_mol": 71.9}
{"bond": "C-C", "radicals_formed": "CC(=O)OC(=O)C=C[CH]O + [CH2]C(=O)O", "bond_dissociation_enthalpy_kcal_per_mol": 65.7}